Enthalpies of homolysis (calculated, isolated molecules, 298.15 K, ±0.5 kcal/mol):

CS(=O)c1cccc(CCl)c1

bond: radicals formed | enthalpy of homolysis (kcal/mol)
C-H: CS(=O)c1cc[c]c(CCl)c1 + hydrogen atom ([H]) | 113.5
C-H: CS(=O)c1[c]c(CCl)ccc1 + hydrogen atom ([H]) | 113.1
C-H: CS(=O)c1[c]ccc(CCl)c1 + hydrogen atom ([H]) | 113.1
C-H: CS(=O)c1c[c]cc(CCl)c1 + hydrogen atom ([H]) | 112.9
C-H: [CH2]S(=O)c1cccc(CCl)c1 + hydrogen atom ([H]) | 102.4
C-C: CS(=O)c1c[c]ccc1 + [CH2]Cl | 100.6
C-H: CS(=O)c1cccc([CH]Cl)c1 + hydrogen atom ([H]) | 86.2
C-Cl: [CH2]c1cccc(S(C)=O)c1 + chlorine atom ([Cl]) | 71.4
C-S: C[S]=O + ClCc1c[c]ccc1 | 65.9
C-S: methyl radical ([CH3]) + O=[S]c1cccc(CCl)c1 | 51.5

ClCc1cccc(-c2ccc(Cl)cc2)c1

C-C: ClCc1c[c]ccc1 + Clc1cc[c]cc1 | 118.9
C-H: ClCc1cccc(-c2c[c]c(Cl)cc2)c1 + hydrogen atom ([H]) | 114.5
C-H: ClCc1[c]ccc(-c2ccc(Cl)cc2)c1 + hydrogen atom ([H]) | 113.5
C-H: ClCc1[c]c(-c2ccc(Cl)cc2)ccc1 + hydrogen atom ([H]) | 113.0
C-H: ClCc1c[c]cc(-c2ccc(Cl)cc2)c1 + hydrogen atom ([H]) | 112.9
C-H: ClCc1cc[c]c(-c2ccc(Cl)cc2)c1 + hydrogen atom ([H]) | 112.9
C-H: ClCc1cccc(-c2[c]cc(Cl)cc2)c1 + hydrogen atom ([H]) | 112.8
C-C: [CH2]Cl + Clc1ccc(-c2c[c]ccc2)cc1 | 100.8
C-Cl: ClCc1cccc(-c2cc[c]cc2)c1 + chlorine atom ([Cl]) | 97.2
C-H: Cl[CH]c1cccc(-c2ccc(Cl)cc2)c1 + hydrogen atom ([H]) | 86.4
C-Cl: chlorine atom ([Cl]) + [CH2]c1cccc(-c2ccc(Cl)cc2)c1 | 71.7

ClCc1cccc(Br)c1

C-H: ClCc1[c]c(Br)ccc1 + hydrogen atom ([H]) | 114.5
C-H: ClCc1cc[c]c(Br)c1 + hydrogen atom ([H]) | 114.3
C-H: ClCc1[c]ccc(Br)c1 + hydrogen atom ([H]) | 113.8
C-H: ClCc1c[c]cc(Br)c1 + hydrogen atom ([H]) | 113.0
C-C: [CH2]Cl + Brc1c[c]ccc1 | 100.5
C-H: Cl[CH]c1cccc(Br)c1 + hydrogen atom ([H]) | 86.4
C-Br: ClCc1c[c]ccc1 + bromine atom ([Br]) | 82.0
C-Cl: chlorine atom ([Cl]) + [CH2]c1cccc(Br)c1 | 71.2

ClCc1cccc(C2CC2)c1

C-H: ClCc1[c]ccc(C2CC2)c1 + hydrogen atom ([H]) | 113.5
C-C: ClCc1c[c]ccc1 + [CH]1CC1 | 112.9
C-H: ClCc1c[c]cc(C2CC2)c1 + hydrogen atom ([H]) | 112.7
C-H: ClCc1[c]c(C2CC2)ccc1 + hydrogen atom ([H]) | 112.5
C-H: ClCc1cc[c]c(C2CC2)c1 + hydrogen atom ([H]) | 112.4
C-H: ClCc1cccc(C2[CH]C2)c1 + hydrogen atom ([H]) | 108.3
C-C: [CH2]Cl + [c]1cccc(C2CC2)c1 | 100.7
C-H: ClCc1cccc([C]2CC2)c1 + hydrogen atom ([H]) | 97.7
C-H: Cl[CH]c1cccc(C2CC2)c1 + hydrogen atom ([H]) | 86.4
C-Cl: chlorine atom ([Cl]) + [CH2]c1cccc(C2CC2)c1 | 71.7

ClCc1cccc(C2CCC2)c1

C-H: ClCc1[c]ccc(C2CCC2)c1 + hydrogen atom ([H]) | 113.4
C-H: ClCc1c[c]cc(C2CCC2)c1 + hydrogen atom ([H]) | 112.7
C-H: ClCc1[c]c(C2CCC2)ccc1 + hydrogen atom ([H]) | 112.4
C-H: ClCc1cc[c]c(C2CCC2)c1 + hydrogen atom ([H]) | 112.3
C-C: ClCc1c[c]ccc1 + [CH]1CCC1 | 104.1
C-C: [CH2]Cl + [c]1cccc(C2CCC2)c1 | 100.7
C-H: ClCc1cccc(C2[CH]CC2)c1 + hydrogen atom ([H]) | 100.3
C-H: ClCc1cccc(C2C[CH]C2)c1 + hydrogen atom ([H]) | 100.1
C-H: Cl[CH]c1cccc(C2CCC2)c1 + hydrogen atom ([H]) | 86.3
C-H: ClCc1cccc([C]2CCC2)c1 + hydrogen atom ([H]) | 86.1
C-Cl: chlorine atom ([Cl]) + [CH2]c1cccc(C2CCC2)c1 | 71.7

O=Cc1cccc(CCl)c1

C-H: O=Cc1[c]c(CCl)ccc1 + hydrogen atom ([H]) | 113.9
C-H: O=Cc1[c]ccc(CCl)c1 + hydrogen atom ([H]) | 113.7
C-H: O=Cc1cc[c]c(CCl)c1 + hydrogen atom ([H]) | 113.3
C-H: O=Cc1c[c]cc(CCl)c1 + hydrogen atom ([H]) | 113.2
C-C: O=Cc1c[c]ccc1 + [CH2]Cl | 100.6
C-C: formyl radical ([CH]=O) + ClCc1c[c]ccc1 | 98.9
C-H: O=[C]c1cccc(CCl)c1 + hydrogen atom ([H]) | 91.1
C-H: O=Cc1cccc([CH]Cl)c1 + hydrogen atom ([H]) | 86.4
C-Cl: [CH2]c1cccc(C=O)c1 + chlorine atom ([Cl]) | 71.3

BrCCc1cccc(Br)c1

C-H: BrCCc1cc[c]c(Br)c1 + hydrogen atom ([H]) | 114.4
C-H: BrCCc1[c]c(Br)ccc1 + hydrogen atom ([H]) | 114.0
C-H: BrCCc1[c]ccc(Br)c1 + hydrogen atom ([H]) | 113.4
C-H: BrCCc1c[c]cc(Br)c1 + hydrogen atom ([H]) | 112.9
C-C: [CH2]CBr + Brc1c[c]ccc1 | 100.9
C-H: Br[CH]Cc1cccc(Br)c1 + hydrogen atom ([H]) | 99.3
C-H: BrC[CH]c1cccc(Br)c1 + hydrogen atom ([H]) | 87.1
C-Br: BrCCc1c[c]ccc1 + bromine atom ([Br]) | 82.0
C-C: [CH2]Br + [CH2]c1cccc(Br)c1 | 77.9
C-Br: bromine atom ([Br]) + [CH2]Cc1cccc(Br)c1 | 71.5

BrCCc1cccc(Cc2ccccc2)c1

C-H: BrCCc1[c]ccc(Cc2ccccc2)c1 + hydrogen atom ([H]) | 113.0
C-H: BrCCc1cccc(Cc2cc[c]cc2)c1 + hydrogen atom ([H]) | 113.0
C-H: BrCCc1[c]c(Cc2ccccc2)ccc1 + hydrogen atom ([H]) | 112.9
C-H: BrCCc1cc[c]c(Cc2ccccc2)c1 + hydrogen atom ([H]) | 112.9
C-H: BrCCc1cccc(Cc2[c]cccc2)c1 + hydrogen atom ([H]) | 112.6
C-H: BrCCc1cccc(Cc2c[c]ccc2)c1 + hydrogen atom ([H]) | 112.6
C-H: BrCCc1c[c]cc(Cc2ccccc2)c1 + hydrogen atom ([H]) | 112.6
C-C: [CH2]CBr + [c]1cccc(Cc2ccccc2)c1 | 101.1
C-H: Br[CH]Cc1cccc(Cc2ccccc2)c1 + hydrogen atom ([H]) | 99.1
C-C: BrCCc1c[c]ccc1 + benzyl radical ([CH2]c1ccccc1) | 91.0
C-C: [CH2]c1cccc(CCBr)c1 + phenyl radical ([c]1ccccc1) | 90.9
C-H: BrC[CH]c1cccc(Cc2ccccc2)c1 + hydrogen atom ([H]) | 86.7
C-H: BrCCc1cccc([CH]c2ccccc2)c1 + hydrogen atom ([H]) | 83.6
C-C: [CH2]Br + [CH2]c1cccc(Cc2ccccc2)c1 | 78.2
C-Br: bromine atom ([Br]) + [CH2]Cc1cccc(Cc2ccccc2)c1 | 72.1